# Reaction enthalpies from bond strengths, calculated (isolated molecules, 298.15 K, bond dissociation enthalpies in kJ/mol, from a machine-learned potential, ±2 kJ/mol)

CPc1ccccc1 + ammonia (N) -> NCPc1ccccc1 + hydrogen ([H][H]): ΔH 83.0 kJ/mol
  broken: C-H in CPc1ccccc1 408.4, N-H in ammonia (N) 448.6
  formed: C-N in NCPc1ccccc1 338.6, H-H in hydrogen ([H][H]) 435.4

NC1CCCC1CCO + water (O) -> ethylene glycol (OCCO) + aminocyclopentane (NC1CCCC1): ΔH 68.0 kJ/mol
  broken: C-C in NC1CCCC1CCO 379.1, O-H in water (O) 496.4
  formed: C-O in ethylene glycol (OCCO) 400.5, C-H in aminocyclopentane (NC1CCCC1) 407.0

c1ccn(C2CCC2)c1 + hydrogen chloride (Cl) -> ClC1CC(n2cccc2)C1 + hydrogen ([H][H]): ΔH 55.2 kJ/mol
  broken: C-H in c1ccn(C2CCC2)c1 421.1, Cl-H in hydrogen chloride (Cl) 431.1
  formed: C-Cl in ClC1CC(n2cccc2)C1 361.6, H-H in hydrogen ([H][H]) 435.4

C=C=CC[SiH3] + methane (C) -> C[SiH3] + C=C=CC: ΔH 1.9 kJ/mol
  broken: Si-C in C=C=CC[SiH3] 307.8, C-H in methane (C) 438.0
  formed: Si-C in C[SiH3] 371.7, C-H in C=C=CC 372.2